Computed bond dissociation enthalpies (isolated molecules, 298.15 K, from a machine-learned potential, ±2 kJ/mol)

O=[N+]([O-])C1CC=CCC1:

bond,radicals formed,bond dissociation enthalpy (kJ/mol)
C-N,O=[N+][O-] + [CH]1CC=CCC1,262.2
C-H,O=[N+]([O-])C1C[CH]C=CC1 + [H],352.3
C-H,O=[N+]([O-])C1[CH]C=CCC1 + [H],357.9
C-H,O=[N+]([O-])[C]1CC=CCC1 + [H],391.4
C-H,O=[N+]([O-])C1[CH]CC=CC1 + [H],419.7
C-H,O=[N+]([O-])C1C[C]=CCC1 + [H],461.7
C-H,O=[N+]([O-])C1CC=[C]CC1 + [H],461.9

NC=Cc1ccncc1:

bond,radicals formed,bond dissociation enthalpy (kJ/mol)
N-H,[NH]C=Cc1ccncc1 + [H],354.1
C-N,[NH2] + [CH]=Cc1ccncc1,432.8
C-H,N[C]=Cc1ccncc1 + [H],446.5
C-H,NC=Cc1c[c]ncc1 + [H],448.1
C-H,NC=[C]c1ccncc1 + [H],451.0
C-H,NC=Cc1[c]cncc1 + [H],459.6
C-C,[CH]=CN + [c]1ccncc1,495.4